Electron affinities of radicals (computed, gas phase, 298.15 K, machine-learned potential, ±2 kJ/mol)

radical,anion,electron affinity (kJ/mol)
[O]N=CCCCl,[O-]N=CCCCl,180
[O]CCC1CCCS1,[O-]CCC1CCCS1,202
COC1CCC(C[NH])N1,COC1CCC(C[NH-])N1,115
COC1CCC(CN)[N]1,COC1CCC(CN)[N-]1,146
[NH]C(=O)c1nnc[nH]1,[NH-]C(=O)c1nnc[nH]1,335
NC(=O)C1=NN=C[N]1,NC(=O)c1nnc[n-]1,380
C[N]C(=O)CCC(=O)O,C[N-]C(=O)CCC(=O)O,346
CNC(=O)[CH]CC(=O)O,CNC(=O)[CH-]CC(=O)O,228
CNC(=O)C[CH]C(=O)O,CNC(=O)C[CH-]C(=O)O,221
CNC(=O)CCC([O])=O,CNC(=O)CCC(=O)[O-],387
COc1cscc1C[O],COc1cscc1C[O-],208